Electron affinities of radicals (computed, gas phase, 298.15 K, ±0.7 kcal/mol)

{"radical": "CCC(C)(C)c1cnnnc1N(C)[CH]C#N", "anion": "CCC(C)(C)c1cnnnc1N(C)[CH-]C#N", "electron_affinity_kcal_per_mol": 48.3}
{"radical": "CCC(C)(C)CC(C#Cc1cncnn1)COc1nnoc1[O]", "anion": "CCC(C)(C)CC(C#Cc1cncnn1)COc1nnoc1[O-]", "electron_affinity_kcal_per_mol": 68.6}
{"radical": "CCC(Br)(N(CCC(F)(F)F)c1cnno1)S([NH])(=O)=O", "anion": "CCC(Br)(N(CCC(F)(F)F)c1cnno1)S([NH-])(=O)=O", "electron_affinity_kcal_per_mol": 99.6}